Conformers, calculated (isolated molecules, atoms numbered as in the SMILES, hydrogens last, ±0.4 kJ/mol)

CP(C)[C@H](C=O)/C=C/[N+](=O)[O-]:

{"conformer": "1", "shape": "C1-P2-C4-C5 -176°; P2-C4-C5-O6 -102°; P2-C4-C7-C8 -97°; C7-C8-N9-O10 177°", "energy_above_the_lowest_kj_per_mol": 0.00}
{"conformer": "2", "shape": "C1-P2-C4-C5 178°; P2-C4-C5-O6 -103°; P2-C4-C7-C8 95°; C7-C8-N9-O10 -179°", "energy_above_the_lowest_kj_per_mol": 1.93}
{"conformer": "3", "shape": "C1-P2-C4-C5 63°; P2-C4-C5-O6 -90°; P2-C4-C7-C8 -89°; C7-C8-N9-O10 -3°", "energy_above_the_lowest_kj_per_mol": 4.08}
{"conformer": "4", "shape": "C1-P2-C4-C5 -173°; P2-C4-C5-O6 99°; P2-C4-C7-C8 -112°; C7-C8-N9-O10 0°", "energy_above_the_lowest_kj_per_mol": 4.38}

CP(C)[C@H](C=O)/C=C\[N+](=O)[O-]:

{"conformer": "1", "shape": "C1-P2-C4-C5 78°; P2-C4-C5-O6 -104°; P2-C4-C7-C8 -95°; C7-C8-N9-O10 -2°", "energy_above_the_lowest_kj_per_mol": 0.00}
{"conformer": "2", "shape": "C1-P2-C4-C5 -48°; P2-C4-C5-O6 -94°; P2-C4-C7-C8 -80°; C7-C8-N9-O10 -8°", "energy_above_the_lowest_kj_per_mol": 6.57}
{"conformer": "3", "shape": "C1-P2-C4-C5 -164°; P2-C4-C5-O6 -99°; P2-C4-C7-C8 -102°; C7-C8-N9-O10 179°", "energy_above_the_lowest_kj_per_mol": 9.32}
{"conformer": "4", "shape": "C1-P2-C4-C5 -65°; P2-C4-C5-O6 86°; P2-C4-C7-C8 -82°; C7-C8-N9-O10 -179°", "energy_above_the_lowest_kj_per_mol": 12.27}
{"conformer": "5", "shape": "C1-P2-C4-C5 -170°; P2-C4-C5-O6 2°; P2-C4-C7-C8 -143°; C7-C8-N9-O10 -27°", "energy_above_the_lowest_kj_per_mol": 19.51}